Bond strengths (calculated, isolated molecules, 298.15 K, some bonds left out, from a machine-learned potential, ±2 kJ/mol)

COC(=O)c1ccc(SC)cc1

bond: radicals formed; bond dissociation enthalpy (kJ/mol)
- C-H: COC(=O)c1[c]cc(SC)cc1 + hydrogen atom ([H]); 476
- C-H: COC(=O)c1c[c]c(SC)cc1 + hydrogen atom ([H]); 470
- C-C: CO[C]=O + CSc1cc[c]cc1; 457
- C-O: methoxy radical (C[O]) + CSc1ccc([C]=O)cc1; 420
- C-H: [CH2]OC(=O)c1ccc(SC)cc1 + hydrogen atom ([H]); 415
- C-H: [CH2]Sc1ccc(C(=O)OC)cc1 + hydrogen atom ([H]); 395
- C-O: methyl radical ([CH3]) + CSc1ccc(C([O])=O)cc1; 366
- C-S: COC(=O)c1cc[c]cc1 + C[S]; 364
- C-S: COC(=O)c1ccc([S])cc1 + methyl radical ([CH3]); 287

COCc1ccc(-c2ccc([N+](=O)[O-])cc2)cc1

- C-C: COCc1cc[c]cc1 + O=[N+]([O-])c1cc[c]cc1; 499
- C-H: COCc1ccc(-c2c[c]c([N+](=O)[O-])cc2)cc1 + hydrogen atom ([H]); 483
- C-H: COCc1ccc(-c2[c]cc([N+](=O)[O-])cc2)cc1 + hydrogen atom ([H]); 474
- C-H: COCc1[c]cc(-c2ccc([N+](=O)[O-])cc2)cc1 + hydrogen atom ([H]); 472
- C-H: COCc1c[c]c(-c2ccc([N+](=O)[O-])cc2)cc1 + hydrogen atom ([H]); 470
- C-C: [CH2]OC + O=[N+]([O-])c1ccc(-c2cc[c]cc2)cc1; 416
- C-H: [CH2]OCc1ccc(-c2ccc([N+](=O)[O-])cc2)cc1 + hydrogen atom ([H]); 404
- C-O: methyl radical ([CH3]) + [O]Cc1ccc(-c2ccc([N+](=O)[O-])cc2)cc1; 351
- C-H: CO[CH]c1ccc(-c2ccc([N+](=O)[O-])cc2)cc1 + hydrogen atom ([H]); 343
- C-N: COCc1ccc(-c2cc[c]cc2)cc1 + O=[N+][O-]; 310
- C-O: methoxy radical (C[O]) + [CH2]c1ccc(-c2ccc([N+](=O)[O-])cc2)cc1; 302

COCc1ccc(-c2cccs2)cc1

- C-C: COCc1cc[c]cc1 + [c]1cccs1; 518
- C-H: COCc1ccc(-c2cc[c]s2)cc1 + hydrogen atom ([H]); 492
- C-H: COCc1ccc(-c2c[c]cs2)cc1 + hydrogen atom ([H]); 483
- C-H: COCc1ccc(-c2[c]ccs2)cc1 + hydrogen atom ([H]); 481
- C-H: COCc1[c]cc(-c2cccs2)cc1 + hydrogen atom ([H]); 472
- C-H: COCc1c[c]c(-c2cccs2)cc1 + hydrogen atom ([H]); 471
- C-C: [CH2]OC + [c]1ccc(-c2cccs2)cc1; 416
- C-H: [CH2]OCc1ccc(-c2cccs2)cc1 + hydrogen atom ([H]); 404
- C-O: methyl radical ([CH3]) + [O]Cc1ccc(-c2cccs2)cc1; 351
- C-H: CO[CH]c1ccc(-c2cccs2)cc1 + hydrogen atom ([H]); 343
- C-O: methoxy radical (C[O]) + [CH2]c1ccc(-c2cccs2)cc1; 299

COCc1ccc(Cl)cc1

- C-H: COCc1c[c]c(Cl)cc1 + hydrogen atom ([H]); 478
- C-H: COCc1[c]cc(Cl)cc1 + hydrogen atom ([H]); 472
- C-C: [CH2]OC + Clc1cc[c]cc1; 417
- C-Cl: COCc1cc[c]cc1 + chlorine atom ([Cl]); 406
- C-H: [CH2]OCc1ccc(Cl)cc1 + hydrogen atom ([H]); 404
- C-O: methyl radical ([CH3]) + [O]Cc1ccc(Cl)cc1; 351
- C-H: CO[CH]c1ccc(Cl)cc1 + hydrogen atom ([H]); 347
- C-O: methoxy radical (C[O]) + [CH2]c1ccc(Cl)cc1; 304

COOc1ccc(C=O)cc1

- C-H: COOc1[c]cc(C=O)cc1 + hydrogen atom ([H]); 478
- C-H: COOc1c[c]c(C=O)cc1 + hydrogen atom ([H]); 474
- C-C: COOc1cc[c]cc1 + formyl radical ([CH]=O); 422
- C-H: COOc1ccc([C]=O)cc1 + hydrogen atom ([H]); 379
- C-O: CO[O] + O=Cc1cc[c]cc1; 350
- C-O: methyl radical ([CH3]) + [O]Oc1ccc(C=O)cc1; 290
- O-O: methoxy radical (C[O]) + [O]c1ccc(C=O)cc1; 79

COOc1ccc(N)cc1

- C-H: COOc1[c]cc(N)cc1 + hydrogen atom ([H]); 478
- C-H: COOc1c[c]c(N)cc1 + hydrogen atom ([H]); 473
- C-N: COOc1cc[c]cc1 + amino radical ([NH2]); 433
- N-H: COOc1ccc([NH])cc1 + hydrogen atom ([H]); 369
- C-O: CO[O] + Nc1cc[c]cc1; 344
- C-O: methyl radical ([CH3]) + Nc1ccc(O[O])cc1; 278
- O-O: methoxy radical (C[O]) + Nc1ccc([O])cc1; 45

COOc1ccc(S)cc1

- C-H: COOc1[c]cc(S)cc1 + hydrogen atom ([H]); 478
- C-H: COOc1c[c]c(S)cc1 + hydrogen atom ([H]); 472
- C-S: COOc1cc[c]cc1 + sulfanyl radical ([SH]); 368
- C-O: CO[O] + Sc1cc[c]cc1; 346
- S-H: COOc1ccc([S])cc1 + hydrogen atom ([H]); 326
- C-O: methyl radical ([CH3]) + [O]Oc1ccc(S)cc1; 283
- O-O: methoxy radical (C[O]) + [O]c1ccc(S)cc1; 59

COP(=O)(OC)Oc1ccc(F)cc1

- C-F: COP(=O)(OC)Oc1cc[c]cc1 + fluorine atom ([F]); 529
- C-H: COP(=O)(OC)Oc1[c]cc(F)cc1 + hydrogen atom ([H]); 485
- C-H: COP(=O)(OC)Oc1c[c]c(F)cc1 + hydrogen atom ([H]); 482
- O-P: methoxy radical (C[O]) + CO[P](=O)Oc1ccc(F)cc1; 471
- C-O: COP([O])(=O)OC + Fc1cc[c]cc1; 441
- C-H: [CH2]OP(=O)(OC)Oc1ccc(F)cc1 + hydrogen atom ([H]); 419
- C-O: methyl radical ([CH3]) + COP([O])(=O)Oc1ccc(F)cc1; 382
- O-P: CO[P](=O)OC + [O]c1ccc(F)cc1; 379